## Calculated reaction energies (isolated molecules, 298.15 K, ±0.8 kcal/mol)

reaction	type	ΔH (kcal/mol)
Nc1ccc(-c2cccnc2[N+](=O)[O-])cc1 + ClCl ⇌ Nc1ccc(-c2cc(Cl)cnc2[N+](=O)[O-])cc1 + Cl	chlorination of the aromatic ring	-27.7
Nc1ccc(-c2cccnc2[N+](=O)[O-])cc1 + O[N+](=O)[O-] ⇌ Nc1ccc(-c2cccnc2[N+](=O)[O-])c([N+](=O)[O-])c1 + O	nitration of the aromatic ring with nitric acid	-26.7
Nc1ccc(-c2cccnc2[N+](=O)[O-])cc1 + ClCl ⇌ Nc1ccc(-c2ccc(Cl)nc2[N+](=O)[O-])cc1 + Cl	chlorination of the aromatic ring	-29.3
Nc1ccc(-c2cccnc2[N+](=O)[O-])cc1 + 3 [H][H] ⇌ Nc1ccc(-c2cccnc2N)cc1 + 2 O	reduction of the nitro group with hydrogen	-119.6
Nc1ccc(-c2cccnc2[N+](=O)[O-])cc1 + O[N+](=O)[O-] ⇌ Nc1ccc(-c2ccc([N+](=O)[O-])nc2[N+](=O)[O-])cc1 + O	nitration of the aromatic ring with nitric acid	-26.5
Nc1cccnc1C(F)F + O[N+](=O)[O-] ⇌ Nc1c([N+](=O)[O-])ccnc1C(F)F + O	nitration of the aromatic ring with nitric acid	-29.1
Nc1cccnc1C(F)F + C ⇌ Cc1ncccc1N + FCF	exchange of groups with methane	5.6
Nc1cccnc1C(F)F + ClCl ⇌ Nc1cccnc1C(F)(F)Cl + Cl	chlorination of a saturated carbon	-26.8
Nc1cccnc1C(F)F + O[N+](=O)[O-] ⇌ Nc1ccc([N+](=O)[O-])nc1C(F)F + O	nitration of the aromatic ring with nitric acid	-29.4
Nc1cccnc1C(F)F + ClCl ⇌ Nc1ccc(Cl)nc1C(F)F + Cl	chlorination of the aromatic ring	-29.8
Nc1cccnc1C(F)F + ClCl ⇌ Nc1c(Cl)ccnc1C(F)F + Cl	chlorination of the aromatic ring	-30.0
Nc1cccnc1C=O + ClCl ⇌ Nc1cc(Cl)cnc1C=O + Cl	chlorination of the aromatic ring	-28.8
Nc1cccnc1C=O + O[N+](=O)[O-] ⇌ Nc1c([N+](=O)[O-])ccnc1C=O + O	nitration of the aromatic ring with nitric acid	-29.0
Nc1cccnc1C=O + C#N ⇌ N#CC(O)c1ncccc1N	addition of hydrogen cyanide to the carbonyl group	-9.7
Nc1cccnc1C=O + CN ⇌ CN=Cc1ncccc1N + O	imine formation with methylamine	-5.8
Nc1cccnc1C=O + NO ⇌ Nc1cccnc1C=NO + O	oxime formation	-11.6
Nc1cccnc1C=O + [H][H] ⇌ Nc1cccnc1CO	hydrogenation of the C=O bond	-13.4
Nc1cccnc1C=O + OO ⇌ Nc1cccnc1C(=O)O + O	oxidation of the C(=O)-H group with hydrogen peroxide	-88.3
Nc1cccnc1C=O + ClCl ⇌ Nc1c(Cl)ccnc1C=O + Cl	chlorination of the aromatic ring	-30.1
Nc1cccnc1OP(=O)(O)O + O[N+](=O)[O-] ⇌ Nc1c([N+](=O)[O-])ccnc1OP(=O)(O)O + O	nitration of the aromatic ring with nitric acid	-28.9
Nc1cccnc1OP(=O)(O)O + ClCl ⇌ Nc1ccc(Cl)nc1OP(=O)(O)O + Cl	chlorination of the aromatic ring	-28.7
Nc1cccnc1OP(=O)(O)O + ClCl ⇌ Nc1c(Cl)ccnc1OP(=O)(O)O + Cl	chlorination of the aromatic ring	-29.6
Nc1cccnc1OP(=O)(O)O + O ⇌ Nc1cccnc1O + O=P(O)(O)O	hydrolysis of the phosphate	0.5
Nc1cccnc1OP(=O)(O)O + O[N+](=O)[O-] ⇌ Nc1cc([N+](=O)[O-])cnc1OP(=O)(O)O + O	nitration of the aromatic ring with nitric acid	-27.4
Nc1cccnc1O[N+](=O)[O-] + O[N+](=O)[O-] ⇌ Nc1c([N+](=O)[O-])ccnc1O[N+](=O)[O-] + O	nitration of the aromatic ring with nitric acid	-28.8
Nc1cccnc1O[N+](=O)[O-] + O ⇌ Nc1cccnc1O + O[N+](=O)[O-]	hydrolysis of the nitrate	-5.0
Nc1cccnc1O[N+](=O)[O-] + O[N+](=O)[O-] ⇌ Nc1ccc([N+](=O)[O-])nc1O[N+](=O)[O-] + O	nitration of the aromatic ring with nitric acid	-28.3
Nc1cccnc1O[N+](=O)[O-] + ClCl ⇌ Nc1ccc(Cl)nc1O[N+](=O)[O-] + Cl	chlorination of the aromatic ring	-29.3
Nc1cccnc1O[N+](=O)[O-] + ClCl ⇌ Nc1c(Cl)ccnc1O[N+](=O)[O-] + Cl	chlorination of the aromatic ring	-29.6
Nc1ncccc1-c1ccco1 + ClCl ⇌ Nc1ncccc1-c1occc1Cl + Cl	chlorination of the aromatic ring	-25.0
Nc1ncccc1-c1ccco1 + O[N+](=O)[O-] ⇌ Nc1ncccc1-c1ccc([N+](=O)[O-])o1 + O	nitration of the aromatic ring with nitric acid	-26.2
Nc1ncccc1-c1ccco1 + O[N+](=O)[O-] ⇌ Nc1ncc([N+](=O)[O-])cc1-c1ccco1 + O	nitration of the aromatic ring with nitric acid	-30.5
Nc1ncccc1-c1ccco1 + ClCl ⇌ Nc1nccc(Cl)c1-c1ccco1 + Cl	chlorination of the aromatic ring	-27.4